Computed reaction energies (gas phase, 298.15 K, from a machine-learned potential, ±0.7 kcal/mol)

| reaction | type | heat of reaction (kcal/mol) | Gibbs energy of reaction (kcal/mol) | log10 K |
| --- | --- | --- | --- | --- |
| C#CCC1CCC(C(=O)OC)C1=O + hydrogen, [H][H] → C#CCC1CCC(C(=O)OC)C1O | hydrogenation of the C=O bond | -15.2 | -6.8 | 5.0 |
| C#CCC1CCC(C(=O)OC)C1=O + chlorine, ClCl → C#CC(Cl)C1CCC(C(=O)OC)C1=O + hydrogen chloride, Cl | chlorination of a saturated carbon | -26.5 | -25.7 | 18.9 |
| Sc1ccc(Br)o1 + hydrogen chloride, Cl → Sc1ccc(Cl)o1 + hydrogen bromide, Br | exchange of bromine for chlorine | 0.7 | 0.7 | -0.5 |
| Sc1ccc(Br)o1 + chlorine, ClCl → Sc1oc(Br)cc1Cl + hydrogen chloride, Cl | chlorination of the aromatic ring | -24.7 | -24.8 | 18.2 |
| CC(=O)Nc1c[nH]c(S)c1[Si](C)(C)CS + water, O → acetic acid, CC(=O)O + C[Si](C)(CS)c1c(N)c[nH]c1S | hydrolysis of the C(=O)-N bond | 5.4 | 3.5 | -2.5 |
| CC(=O)Nc1c[nH]c(S)c1[Si](C)(C)CS + chlorine, ClCl → C[Si](C)(CS)c1c(NC(=O)CCl)c[nH]c1S + hydrogen chloride, Cl | chlorination of a saturated carbon | -25.9 | -24.9 | 18.3 |
| C=Cc1ccnc(N)n1 + nitric acid, O[N+](=O)[O-] → C=Cc1nc(N)ncc1[N+](=O)[O-] + water, O | nitration of the aromatic ring with nitric acid | -25.5 | -24.5 | 17.9 |
| C=Cc1ccnc(N)n1 + water, O → Nc1nccc(CCO)n1 | addition of water to the C=C bond | -9.2 | 2.3 | -1.7 |